Calculated geometry (gas phase, Å, at the energy minimum)

42
C12H18Cl2N4O2S4
H -1.19 -1.76 -1.10
O 1.47 -2.33 -0.10
S -0.80 0.69 -2.36
N 1.65 -1.35 -3.48
C -0.77 -0.79 -3.43
C -0.54 2.50 2.20
H -0.09 1.90 2.99
H 2.09 0.02 0.50
C -2.04 -0.60 0.49
H -0.79 -0.38 -4.44
S 2.53 -2.68 -3.19
C 2.53 2.01 1.06
O 0.21 -2.00 2.02
N -0.42 -3.78 0.43
Cl -2.06 2.53 -0.01
S 2.13 3.33 2.23
S 0.24 -2.31 0.63
H 3.50 1.66 1.41
C 1.56 0.84 0.98
H 0.94 -0.36 -1.17
H -1.03 -0.13 2.32
C -0.90 1.58 1.03
H 1.30 0.48 1.98
H -2.67 -0.11 -0.24
H 2.67 2.44 0.07
H -1.34 -3.86 0.85
H 0.28 3.98 0.82
H -1.49 2.89 2.59
H 0.54 2.04 -0.46
H -0.38 -4.10 -0.53
H -1.68 -1.38 -3.29
H 0.16 4.52 2.48
C -1.66 0.37 1.58
C -0.02 0.03 -0.84
C 0.39 3.66 1.86
Cl -3.06 -1.92 1.16
C -0.84 -1.14 -0.27
N 1.28 -3.67 -2.82
C 0.29 1.17 0.15
N 0.17 -3.00 -2.90
H -2.57 0.72 2.08
C 0.39 -1.70 -3.27
SMILES: NS(=O)(=O)[C@@H]1[C@@H](SCc2nnsn2)[C@@H]2CCSCC[C@]2(Cl)C[C@@H]1Cl

42
C12H18Cl2N4O2S4
C -1.48 -0.28 0.22
H 1.96 0.68 -1.72
H -3.55 -2.22 -0.74
C 3.52 0.80 -0.26
C 2.38 0.13 2.32
N -1.82 0.24 -3.96
H -0.28 0.09 -1.52
H 1.88 2.11 -0.69
H -2.05 3.06 -2.62
S 3.93 -0.90 0.19
C 1.02 0.31 0.13
C -1.43 2.17 -2.49
H -3.23 -2.60 0.88
H -0.12 0.09 3.39
O -0.55 -2.73 0.67
H 4.19 1.01 -1.09
S -2.87 -0.97 -4.07
N -3.29 0.52 -2.22
H -0.56 2.26 -3.13
H 0.14 -1.28 2.30
N -2.90 -2.63 -0.07
C 1.06 0.54 1.65
C -0.36 0.50 -0.51
H 2.16 -0.04 3.38
H 1.22 -0.76 0.03
S -0.92 2.23 -0.74
C -0.08 -0.21 2.34
Cl -2.71 -0.80 2.63
H 3.81 1.47 0.55
C 3.00 -1.14 1.75
C -1.43 0.05 1.70
N -3.78 -0.56 -2.76
S -1.40 -2.03 -0.24
H -2.44 0.04 -0.19
H -1.68 1.10 1.79
H 3.09 0.94 2.29
C 2.08 1.03 -0.69
O -1.13 -2.04 -1.65
H 3.71 -1.54 2.47
Cl 0.83 2.31 2.00
C -2.19 0.96 -2.90
H 2.24 -1.91 1.57
SMILES: NS(=O)(=O)[C@@H]1[C@@H](SCc2nnsn2)[C@H]2CCSCC[C@]2(Cl)C[C@@H]1Cl

40
C11H18N4O5SSi
C -2.59 -2.70 -1.53
C 0.29 0.08 -0.17
C -2.96 -1.71 -0.65
H 2.29 -1.09 -3.43
N -5.16 -2.61 -0.77
H 3.50 0.49 0.38
H 1.45 0.15 1.65
C 1.44 -0.71 -2.87
O 2.22 2.76 1.69
C -0.45 2.26 0.29
H 0.06 3.21 0.13
H 3.05 1.47 -1.00
H 1.20 0.29 -3.24
H 2.24 -2.35 0.72
N -3.46 -3.60 -2.00
H -4.70 -0.98 0.39
N 0.37 4.02 2.76
N -4.73 -3.54 -1.61
S 1.09 2.56 2.55
H -1.52 2.39 0.17
H 0.59 -1.36 -3.08
C -0.14 1.64 1.66
O 1.25 1.94 3.83
H -1.02 1.61 2.29
O -0.80 -0.85 -0.55
H -0.16 -0.53 1.88
H -1.57 -2.81 -1.88
H 0.12 4.17 3.72
C -2.04 -0.68 -0.09
Si 1.82 -0.66 -1.05
C -4.30 -1.71 -0.29
H 2.94 -2.85 -0.81
C 2.07 -2.38 -0.35
C 3.26 0.45 -0.68
H 1.21 -3.01 -0.54
H 0.95 4.77 2.39
H 4.14 0.10 -1.22
C 0.40 0.24 1.35
O -2.41 0.18 0.67
O 0.05 1.35 -0.69
SMILES: C[Si](C)(C)[C@@]1(OC(=O)c2cnnnc2)C[C@@H](S(N)(=O)=O)CO1

40
C11H18N4O5SSi
N 3.14 -0.95 -3.52
C -2.40 2.89 0.98
N 4.79 -0.67 -1.92
N 4.42 -0.96 -3.15
H 0.25 -4.14 1.14
C -1.83 -1.73 0.05
H -1.25 -4.87 0.88
C 2.20 -0.64 -2.63
H -0.10 2.89 3.30
O -1.92 0.49 -0.73
C 3.86 -0.35 -1.01
C 0.51 3.22 0.08
N -0.72 -4.00 0.91
H -1.66 -0.53 1.83
O -1.74 -3.89 -1.36
H 0.81 1.43 2.86
H 0.48 4.25 0.46
O 1.80 0.19 0.89
H 1.18 -0.66 -2.98
C -0.82 0.45 0.13
H -3.24 -0.91 -1.42
H -1.58 -1.09 -2.03
H -2.73 3.05 -0.05
H 1.54 2.86 0.18
O 0.31 0.21 -0.79
C -0.16 1.92 2.80
H -3.12 2.23 1.47
C 2.52 -0.31 -1.32
C 1.52 0.05 -0.28
Si -0.68 2.16 1.03
H -2.71 -2.14 0.53
C -2.19 -0.85 -1.16
H -0.12 -1.22 1.36
O 0.41 -2.72 -0.88
S -0.90 -3.15 -0.48
H -0.88 1.31 3.35
H -2.41 3.85 1.50
H 4.22 -0.12 -0.02
H 0.26 3.25 -0.98
C -1.04 -0.79 0.98
SMILES: C[Si](C)(C)[C@@]1(OC(=O)c2cnnnc2)C[C@H](S(N)(=O)=O)CO1

35
C12H17N3O2S
O 0.04 2.55 -2.21
H -3.88 -3.27 1.35
N 1.90 -0.48 0.06
C -3.37 0.75 0.82
H -4.38 -1.05 1.39
H -0.53 2.94 -2.88
H -3.15 -4.12 2.73
C 0.36 0.46 -1.50
H 4.25 1.66 -2.15
N -0.28 1.19 -2.32
C 2.83 -1.09 -0.90
H 3.08 2.00 0.01
H 2.10 2.65 -1.30
H -4.09 -2.64 3.00
N 3.92 -0.25 -1.37
O -2.18 -2.44 2.21
C 1.37 0.80 -0.42
H -4.29 1.24 0.51
C -2.16 1.42 0.70
C -1.03 -0.51 1.61
C 2.50 1.74 -0.88
C -3.43 -0.55 1.32
S 0.54 1.66 0.97
H 2.38 -0.30 0.94
H -2.12 2.42 0.29
H 0.08 -0.59 -1.56
H 2.25 -1.39 -1.77
C -2.25 -1.18 1.71
H 2.85 0.81 -2.79
C -0.99 0.78 1.10
H -0.13 -1.01 1.92
H 4.56 -0.08 -0.61
C -3.40 -3.15 2.33
C 3.41 1.02 -1.88
H 3.24 -1.99 -0.44
SMILES: COc1cccc(S[C@@]2(/C=N\O)CCNCN2)c1

20
C5H8N2O5
H 1.96 -2.72 -0.26
N 0.62 1.76 2.20
O -1.24 -0.50 -0.72
O 1.13 -2.39 -2.62
O 0.84 0.57 2.23
C 1.10 -2.06 -0.25
H -0.56 -0.44 -2.69
H -1.83 0.63 1.21
C -0.72 -1.15 -1.88
C -0.62 0.65 -0.41
H -1.18 2.80 2.03
H 0.32 -2.47 0.40
H -1.48 -1.87 -2.18
N -1.22 1.23 0.68
O 1.23 2.63 2.79
O 0.31 1.13 -1.01
H 1.38 -1.09 0.16
C 0.58 -1.91 -1.65
C -0.54 2.26 1.34
H -0.08 2.94 0.63
SMILES: CC(=O)COC(=O)NC[N+](=O)[O-]